**Cube of single atoms of H, Na and O, Na6H6O7, computed**

Start (Å):
O (0.03, -0.01, -0.04); H (1.45, -0.00, -0.03); Na (2.85, -0.05, -0.12); O (3.23, 1.41, -0.06); H (3.27, 2.86, -0.01); Na (2.10, 3.26, -0.04); O (0.53, 3.29, -0.07); H (-0.03, 2.25, 0.15); Na (-0.15, -0.08, 2.41); O (2.13, -0.10, 3.26); H (3.20, 0.49, 3.24); Na (3.28, 2.07, 3.13); O (2.87, 3.34, 3.31); H (1.40, 3.29, 3.28); Na (0.10, 3.05, 3.14); O (-0.03, 1.57, 3.18); H (3.20, -0.10, 1.60); Na (3.19, 3.27, 1.69); O (-0.07, 3.35, 1.46)

Relaxed: Na6H6O7
Energy released: 4798 kJ/mol, ±2%


**Fish of single atoms of C and N, C8N6**

Start (Å):
C (4.30, 0.03, -0.04); C (1.60, 1.33, -0.03); N (0.17, 1.92, 0.18); C (-0.97, 1.33, -0.06); C (-2.10, 0.28, 0.13); C (-3.30, -0.74, 0.01); C (-4.21, -1.48, 0.05); N (-4.28, -0.01, 0.02); N (-4.18, 1.45, 0.11); N (-3.26, 0.71, 0.02); C (-0.98, -1.36, -0.02); C (0.26, -2.10, -0.01); N (1.56, -1.44, -0.02); N (3.00, -0.66, 0.02)

Relaxed: C5N2, C3N2 and N2 (nitrogen)
Energy released: 728 kcal/mol, ±2%

Relaxed positions (Å):
C 5.06 -0.78 -0.28
C 0.91 -0.43 -0.11
N -0.27 -0.21 -0.06
C -1.53 0.01 -0.00
C -2.76 0.25 0.05
C -4.02 0.47 0.10
C -5.32 0.76 0.17
N -6.47 1.01 0.22
N -4.71 4.88 0.52
N -4.23 3.90 0.64
C 1.01 -3.38 -0.17
C 2.26 -2.94 -0.21
N 3.45 -2.64 -0.25
N 4.22 -1.62 -0.26

Heated to 2200 K, 1.5 ps at each temperature: C7N3, CN and N2 (nitrogen)


**Heart of single atoms of H, Na and O, Na6H6O7**

Start (Å):
O -0.11 1.74 -0.00
Na 2.14 4.09 -0.14
O 3.84 4.02 0.03
H 5.10 2.83 -0.00
Na 5.50 1.38 0.01
O 4.95 -0.37 -0.00
H 3.93 -1.60 0.06
Na 2.79 -2.72 0.02
O 1.34 -3.99 -0.02
H 0.37 -5.05 -0.04
Na -1.51 -3.78 -0.03
O -2.84 -2.72 -0.00
H -3.92 -1.48 -0.02
Na -4.93 -0.27 -0.03
O -5.67 1.33 -0.00
H -5.06 2.81 -0.03
Na -3.76 3.91 0.07
O -2.16 4.06 0.07
H -0.84 3.21 -0.07

Relaxed: Na6H6O7
Energy released: 3023 kJ/mol, ±2%


**Spider of single atoms of N, N38**

Start (Å):
N (1.03, 1.26, -0.06); N (-0.32, 1.64, 0.03); N (-1.39, 0.62, -0.05); N (-1.33, -0.68, 0.06); N (-0.35, -1.56, 0.10); N (1.00, -1.26, -0.01); N (2.84, 1.18, 0.67); N (4.00, 1.65, 1.30); N (5.05, 2.11, 0.07); N (5.93, 2.45, -0.98); N (1.15, 2.88, 0.78); N (1.75, 4.17, 1.20); N (1.98, 4.96, 0.10); N (2.43, 5.94, -0.95); N (-1.24, 2.89, 0.71); N (-1.68, 4.02, 1.23); N (-2.06, 4.97, 0.06); N (-2.43, 5.89, -1.01); N (-2.76, 1.15, 0.77); N (-4.07, 1.66, 1.31); N (-5.10, 1.94, 0.11); N (-6.11, 2.35, -0.99); N (-2.82, -1.11, 0.79); N (-4.06, -1.77, 1.28); N (-5.06, -2.11, 0.10); N (-5.98, -2.66, -1.14); N (-1.19, -2.84, 0.89); N (-1.61, -4.10, 1.33); N (-2.04, -5.08, 0.05); N (-2.56, -5.91, -1.04); N (1.32, -2.83, 0.74); N (1.66, -4.09, 1.39); N (2.23, -4.92, 0.09); N (2.52, -5.91, -1.10); N (2.86, -1.23, 0.72); N (4.11, -1.79, 1.30); N (5.06, -2.01, 0.09); N (5.95, -2.37, -0.99)

Relaxed: N6 and 16 N2 (nitrogen)
Energy released: 10352 kJ/mol, ±2%

Heated to 2200 K, 1.5 ps at each temperature: 19 N2


**Spiral of single atoms of Al and O, Al14O15**

Start (Å):
O (-0.53, 1.14, -0.10); Al (-2.00, 0.01, -0.13); O (-1.60, -2.01, 0.02); Al (0.22, -2.94, -0.02); O (2.22, -2.62, -0.06); Al (3.67, -1.13, -0.15); O (4.04, 0.85, -0.01); Al (3.49, 2.81, -0.01); O (1.91, 4.19, -0.04); Al (0.01, 4.91, -0.03); O (-2.05, 4.72, -0.03); Al (-3.78, 3.90, -0.13); O (-5.05, 2.39, -0.10); Al (-5.89, 0.42, 0.08); O (-5.87, -1.58, 0.10); Al (-5.35, -3.60, 0.09); O (-3.95, -5.30, -0.03); Al (-2.21, -6.27, -0.05); O (-0.41, -6.86, 0.01); Al (1.65, -7.02, 0.08); O (3.79, -6.36, -0.02); Al (5.43, -5.21, 0.06); O (6.80, -3.63, -0.01); Al (7.65, -1.72, -0.03); O (7.95, 0.26, -0.02); Al (7.86, 2.40, 0.03); O (7.10, 4.33, 0.01); Al (5.97, 6.08, 0.04); O (4.50, 7.56, 0.06)

Relaxed: Al14O15
Energy released: 4542 kJ/mol, ±2%


**Spring of single atoms of C and F, C12F12**

Start (Å):
C 1.45 1.05 0.21
C 0.44 1.83 0.57
C -0.66 1.81 0.79
C -1.59 0.96 1.06
F -1.76 -0.13 1.27
F -1.33 -1.23 1.42
F -0.31 -1.90 1.74
C 0.77 -1.61 1.93
C 1.69 -0.79 2.27
F 1.80 0.38 2.42
C 1.30 1.32 2.67
F 0.09 1.73 2.89
C -0.99 1.55 3.11
C -1.62 0.73 3.49
C -1.82 -0.38 3.74
F -1.15 -1.41 3.98
F 0.03 -1.88 4.10
C 1.03 -1.60 4.51
C 1.70 -0.55 4.65
F 1.85 0.54 4.89
F 0.94 1.66 5.22
F -0.19 1.85 5.41
F -1.26 1.35 5.80
F -1.88 0.34 6.00

Relaxed: C8F4, 2 C2F2 and 2 F2
Energy released: 94.2 eV, ±2%